**Conformers (calculated, isolated molecules, atoms numbered as in the SMILES, hydrogens last, ±0.1 kcal/mol)**

**CC(=O)NN1CCO[C@H](Cl)C1**

conformer	shape	relative energy (kcal/mol)
1	C1-C2-N4-N5 -177°; C2-N4-N5-C6 -65°; N4 on N5 equatorial; Cl10 on C9 axial	0.00
2	C1-C2-N4-N5 2°; C2-N4-N5-C6 117°; N4 on N5 equatorial; Cl10 on C9 axial	0.15
3	C1-C2-N4-N5 8°; C2-N4-N5-C6 -120°; N4 on N5 axial; Cl10 on C9 axial	1.89
4	C1-C2-N4-N5 178°; C2-N4-N5-C6 -80°; N4 on N5 axial; Cl10 on C9 axial	2.87
5	C1-C2-N4-N5 174°; C2-N4-N5-C6 153°; N4 on N5 equatorial; Cl10 on C9 axial	3.52

**CC(=O)NN1CCO[C@H](N(C)C)C1**

conformer	shape	relative energy (kcal/mol)
1	C1-C2-N4-N5 12°; C2-N4-N5-C6 -134°; O8-C9-N10-C11 -58°; N4 on N5 equatorial; N10 on C9 equatorial	0.00
2	C1-C2-N4-N5 -13°; C2-N4-N5-C6 -105°; O8-C9-N10-C11 -56°; N4 on N5 equatorial; N10 on C9 equatorial	0.07
3	C1-C2-N4-N5 -178°; C2-N4-N5-C6 62°; O8-C9-N10-C11 -58°; N4 on N5 equatorial; N10 on C9 equatorial	0.42
4	C1-C2-N4-N5 180°; C2-N4-N5-C6 -112°; O8-C9-N10-C11 -57°; N4 on N5 equatorial; N10 on C9 equatorial	2.63
5	C1-C2-N4-N5 4°; C2-N4-N5-C6 -123°; O8-C9-N10-C11 166°; N4 on N5 equatorial; N10 on C9 equatorial	3.01

**CC(=O)NN1CCO[C@H](OC(C)=O)C1**

conformer	shape	relative energy (kcal/mol)
1	C1-C2-N4-N5 -13°; C2-N4-N5-C6 135°; O8-C9-O10-C11 157°; C9-O10-C11-C12 -178°; N4 on N5 equatorial; O10 on C9 axial	0.00
2	C1-C2-N4-N5 -178°; C2-N4-N5-C6 -64°; O8-C9-O10-C11 156°; C9-O10-C11-C12 -178°; N4 on N5 equatorial; O10 on C9 axial	0.23
3	C1-C2-N4-N5 2°; C2-N4-N5-C6 -121°; O8-C9-O10-C11 83°; C9-O10-C11-C12 -176°; N4 on N5 equatorial; O10 on C9 equatorial	0.81
4	C1-C2-N4-N5 15°; C2-N4-N5-C6 -137°; O8-C9-O10-C11 156°; C9-O10-C11-C12 -177°; N4 on N5 equatorial; O10 on C9 equatorial	1.55
5	C1-C2-N4-N5 -174°; C2-N4-N5-C6 84°; O8-C9-O10-C11 159°; C9-O10-C11-C12 -180°; N4 on N5 equatorial; O10 on C9 axial	2.09

**CC(=O)O[C@H]1CN(C(C)C)CCO1**

conformer	shape	relative energy (kcal/mol)
1	C1-C2-O4-C5 178°; C2-O4-C5-C6 79°; C6-N7-C8-C9 -55°; O4 on C5 axial; C8 on N7 equatorial	0.00
2	C1-C2-O4-C5 176°; C2-O4-C5-C6 157°; C6-N7-C8-C9 55°; O4 on C5 equatorial; C8 on N7 equatorial	0.62
3	C1-C2-O4-C5 175°; C2-O4-C5-C6 151°; C6-N7-C8-C9 73°; O4 on C5 axial; C8 on N7 equatorial	0.62
4	C1-C2-O4-C5 175°; C2-O4-C5-C6 158°; C6-N7-C8-C9 -59°; O4 on C5 equatorial; C8 on N7 equatorial	0.80
5	C1-C2-O4-C5 178°; C2-O4-C5-C6 86°; C6-N7-C8-C9 -163°; O4 on C5 equatorial; C8 on N7 equatorial	1.39

**CC(=O)O[C@H]1CN(C(N)=O)CCO1**

conformer	shape	relative energy (kcal/mol)
1	C1-C2-O4-C5 -179°; C2-O4-C5-C6 75°; C6-N7-C8-N9 -26°; N7-C8-N9-H20 -164°	0.00
2	C1-C2-O4-C5 177°; C2-O4-C5-C6 81°; C6-N7-C8-N9 -24°; N7-C8-N9-H20 -167°	2.83
3	C1-C2-O4-C5 175°; C2-O4-C5-C6 157°; C6-N7-C8-N9 173°; N7-C8-N9-H20 -39°	2.98
4	C1-C2-O4-C5 178°; C2-O4-C5-C6 90°; C6-N7-C8-N9 172°; N7-C8-N9-H20 167°	4.16
5	C1-C2-O4-C5 179°; C2-O4-C5-C6 80°; C6-N7-C8-N9 -19°; N7-C8-N9-H20 -34°	4.28

**CC(=O)O[C@H]1CN(C)CCO1**

conformer	shape	relative energy (kcal/mol)
1	C1-C2-O4-C5 178°; C2-O4-C5-C6 86°; O4 on C5 equatorial; C8 on N7 equatorial	0.00
2	C1-C2-O4-C5 178°; C2-O4-C5-C6 81°; O4 on C5 axial; C8 on N7 axial	1.76
3	C1-C2-O4-C5 175°; C2-O4-C5-C6 157°; O4 on C5 equatorial; C8 on N7 axial	2.78
4	C1-C2-O4-C5 178°; C2-O4-C5-C6 85°; O4 on C5 equatorial; C8 on N7 axial	3.54
5	C1-C2-O4-C5 177°; C2-O4-C5-C6 80°	4.18